Conformers, computed (isolated molecules, atoms numbered as in the SMILES, hydrogens last, machine-learned potential, ±0.004 eV):

**OCC[C@@H]1CCC[C@H]1N(CC/C=N/O)[C@@H]1CCOC1**

{"conformer": "1", "shape": "H20-O1-C2-C3 152°; O1-C2-C3-C4 -80°; C2-C3-C4-C5 -176°; C7-C8-N9-C10 -162°; C8-N9-C10-C11 78°; hydrogen bond O1-H···N13 2.04 Å", "relative_energy_ev": 0.000}
{"conformer": "2", "shape": "H20-O1-C2-C3 -67°; O1-C2-C3-C4 44°; C2-C3-C4-C5 169°; C7-C8-N9-C10 52°; C8-N9-C10-C11 -90°; hydrogen bond O1-H···N9 1.97 Å", "relative_energy_ev": 0.041}
{"conformer": "3", "shape": "H20-O1-C2-C3 51°; O1-C2-C3-C4 179°; C2-C3-C4-C5 -68°; C7-C8-N9-C10 -83°; C8-N9-C10-C11 -69°", "relative_energy_ev": 0.093}
{"conformer": "4", "shape": "H20-O1-C2-C3 180°; O1-C2-C3-C4 -179°; C2-C3-C4-C5 -65°; C7-C8-N9-C10 -87°; C8-N9-C10-C11 -84°", "relative_energy_ev": 0.125}
{"conformer": "5", "shape": "H20-O1-C2-C3 -66°; O1-C2-C3-C4 -57°; C2-C3-C4-C5 -58°; C7-C8-N9-C10 70°; C8-N9-C10-C11 -125°", "relative_energy_ev": 0.172}

**CP(C)c1cc(CF)[nH]n1**

{"conformer": "1", "shape": "C1-P2-C4-C5 -145°; C5-C6-C7-F8 -120°", "relative_energy_ev": 0.000}
{"conformer": "2", "shape": "C1-P2-C4-C5 -158°; C5-C6-C7-F8 -124°", "relative_energy_ev": 0.003}

**C=C(C)c1ccc(-c2ccc([N+](=O)[O-])cc2)s1**

{"conformer": "1", "shape": "C1-C2-C4-C5 -180°; C6-C7-C8-C9 -25°; C10-C11-N12-O13 180°", "relative_energy_ev": 0.000}
{"conformer": "2", "shape": "C1-C2-C4-C5 -20°; C6-C7-C8-C9 159°; C10-C11-N12-O13 -179°", "relative_energy_ev": 0.047}